## Electron affinities of radicals (computed, gas phase, 298.15 K, ±2 kJ/mol)

radical: anion, electron affinity (kJ/mol)
- [NH]C(=O)c1cscc1Cc1ccccc1: [NH-]C(=O)c1cscc1Cc1ccccc1, 307
- [NH]C(=O)c1cscc1O: [NH-]C(=O)c1cscc1O, 357
- NC(=O)c1cscc1[O]: NC(=O)c1cscc1[O-], 259
- [NH]C(=O)c1cscc1[N+](=O)[O-]: [NH-]C(=O)c1cscc1[N+](=O)[O-], 322
- [NH]Cc1ccsc1: [NH-]Cc1ccsc1, 100